Geometry (calculated, isolated molecules, Å, at the energy minimum)

25
C10H8N2O5
C -1.783 1.511 -0.534
H 0.240 2.226 -0.504
O -2.262 2.918 2.649
N -1.589 2.490 1.723
H 0.878 1.432 -2.759
C 1.326 0.135 0.530
C 0.275 0.106 -0.384
O -1.081 1.343 -3.204
O 1.463 -4.549 0.632
C 1.888 -1.048 0.993
H 1.694 1.083 0.893
C 0.333 -2.311 -0.380
C -0.336 1.395 -0.907
H -1.022 -1.149 -1.557
H -0.029 -3.270 -0.716
H -3.394 2.019 0.764
H -2.483 1.174 -1.289
O 2.920 -3.424 1.773
C -0.213 -1.121 -0.838
O -0.364 2.470 1.698
N 1.966 -3.504 1.016
C -0.170 1.400 -2.417
C 1.377 -2.249 0.529
H 2.701 -1.050 1.701
C -2.333 1.973 0.587
SMILES: O=C[C@@H](/C=C\[N+](=O)[O-])c1ccc([N+](=O)[O-])cc1

20
C8H7NO4
C 1.273 1.115 0.084
C -0.783 1.940 1.215
C -0.701 -0.362 0.361
H 1.750 1.408 1.010
N 1.671 0.470 -2.264
H -1.965 -3.373 0.138
H 3.168 0.936 -0.872
H -1.875 1.865 1.351
O 2.570 0.277 -3.072
O -0.438 -0.879 1.598
C -1.499 -2.442 0.408
O 0.476 0.350 -2.508
C -0.933 -2.147 1.602
H -1.654 -1.133 -1.427
H -0.660 1.356 -0.815
C -1.348 -1.274 -0.406
C 2.095 0.868 -0.933
C -0.225 1.033 0.130
H -0.806 -2.695 2.517
O -0.116 2.688 1.881
SMILES: O=C[C@@H](/C=C\[N+](=O)[O-])c1ccco1

17
C5H9FOSi
H -0.995 -1.258 3.663
C -0.048 -0.961 1.101
C -0.132 0.034 -1.215
C 0.033 0.091 0.279
H 0.494 0.596 3.249
H 1.342 -1.658 3.367
C 1.242 0.125 -1.848
Si 0.209 -0.817 2.934
O 1.592 1.027 -2.568
F -2.303 0.963 -1.227
H -1.093 1.102 -2.828
H 0.262 1.076 0.679
H -0.288 -1.927 0.662
C -1.029 1.133 -1.743
H 1.929 -0.698 -1.586
H -0.667 2.114 -1.438
H -0.547 -0.943 -1.483
SMILES: O=C[C@@H](/C=C/[SiH3])CF

24
C10H12OSi
H -0.308 1.763 -2.224
H -1.984 1.054 -0.401
Si 1.332 -0.262 -3.559
H 2.794 -0.414 -3.427
H -1.216 2.701 1.293
H 1.987 -0.781 2.905
H 0.636 -0.946 -1.177
C -1.467 -0.906 1.191
C 0.687 0.124 1.462
H 0.824 -1.435 -4.300
C -1.136 -1.855 2.154
C -0.193 0.932 -1.536
H 1.031 0.965 -4.322
C -0.902 1.112 -0.219
C 1.019 -0.819 2.426
H 0.366 -2.547 3.522
H -2.435 -0.943 0.707
H -1.848 -2.624 2.419
C -0.560 0.088 0.835
C 0.108 -1.812 2.773
C 0.526 -0.138 -1.895
O 0.017 3.348 -0.158
C -0.681 2.504 0.347
H 1.402 0.889 1.185
SMILES: O=C[C@@H](/C=C/[SiH3])c1ccccc1